# Effects of one substituent, calculated (isolated molecules, 298.15 K, ±2 kJ/mol)

## Addition of hydrogen cyanide to the carbonyl group with C#N

| substituent | molecule | product | reaction enthalpy (kJ/mol) |
| --- | --- | --- | --- |
| trifluoromethyl | CSC(=O)C(=O)C(F)(F)F | CSC(=O)C(O)(C#N)C(F)(F)F | -67 |
| carboxy | CSC(=O)C(=O)C(=O)O | CSC(=O)C(O)(C#N)C(=O)O | -76 |
| benzyl | CSC(=O)C(=O)Cc1ccccc1 | CSC(=O)C(O)(C#N)Cc1ccccc1 | -53 |
| fluoromethyl | CSC(=O)C(=O)CF | CSC(=O)C(O)(C#N)CF | -57 |
| ethyl | CCC(=O)C(=O)SC | CCC(O)(C#N)C(=O)SC | -49 |
| H | CSC(=O)C=O | CSC(=O)C(O)C#N | -74 |
| cyano | CSC(=O)C(=O)C#N | CSC(=O)C(O)(C#N)C#N | -44 |

## Bond dissociation enthalpy

| substituent | molecule | product | bond dissociation enthalpy (kJ/mol) |
| --- | --- | --- | --- |
| H | COCC(C)O | COC[CH]O + [CH3] | 366 |
| ethyl | CCCC(O)COC | [CH2]CC + COC[CH]O | 363 |
| phenyl | COCC(O)Cc1ccccc1 | COC[CH]O + [CH2]c1ccccc1 | 315 |
| carbamoyl | COCC(O)CC(N)=O | COC[CH]O + [CH2]C(N)=O | 358 |
| nitro | COCC(O)C[N+](=O)[O-] | COC[CH]O + [CH2][N+](=O)[O-] | 366 |
| chloro | COCC(O)CCl | COC[CH]O + [CH2]Cl | 359 |
| cyclopropyl | COCC(O)CC1CC1 | COC[CH]O + [CH2]C1CC1 | 352 |
| aminomethyl | COCC(O)CCN | COC[CH]O + [CH2]CN | 368 |
| fluoro | COCC(O)CF | COC[CH]O + [CH2]F | 369 |
| mercapto | COCC(O)CS | COC[CH]O + [CH2]S | 339 |
| 2-furyl | COCC(O)Cc1ccco1 | COC[CH]O + [CH2]c1ccco1 | 301 |
| methylsulfonyl | COCC(O)CS(C)(=O)=O | COC[CH]O + [CH2]S(C)(=O)=O | 381 |

| substituent | molecule | product | bond dissociation enthalpy (kJ/mol) |
| --- | --- | --- | --- |
| methoxy | COC(C)CCC1CC1 | COC(C)C[CH]C1CC1 + [H] | 408 |
| methylthio | CSC(C)CCC1CC1 | CSC(C)C[CH]C1CC1 + [H] | 404 |
| azido | CC(CCC1CC1)N=[N+]=[N-] | CC(C[CH]C1CC1)N=[N+]=[N-] + [H] | 408 |
| H | CCCCC1CC1 | CCC[CH]C1CC1 + [H] | 406 |
| vinyl | C=CC(C)CCC1CC1 | C=CC(C)C[CH]C1CC1 + [H] | 406 |
| dimethylamino | CC(CCC1CC1)N(C)C | CC(C[CH]C1CC1)N(C)C + [H] | 405 |
| carbamoyl | CC(CCC1CC1)C(N)=O | CC(C[CH]C1CC1)C(N)=O + [H] | 403 |
| benzyl | CC(CCC1CC1)Cc1ccccc1 | CC(C[CH]C1CC1)Cc1ccccc1 + [H] | 402 |
| dimethoxyphosphoryloxy | COP(=O)(OC)OC(C)CCC1CC1 | COP(=O)(OC)OC(C)C[CH]C1CC1 + [H] | 408 |
| methylsulfonyloxy | CC(CCC1CC1)OS(C)(=O)=O | CC(C[CH]C1CC1)OS(C)(=O)=O + [H] | 406 |
| chloro | CC(Cl)CCC1CC1 | CC(Cl)C[CH]C1CC1 + [H] | 407 |
| methylsulfonyl | CC(CCC1CC1)S(C)(=O)=O | CC(C[CH]C1CC1)S(C)(=O)=O + [H] | 404 |
| trifluoromethyl | CC(CCC1CC1)C(F)(F)F | CC(C[CH]C1CC1)C(F)(F)F + [H] | 404 |
| mercapto | CC(S)CCC1CC1 | CC(S)C[CH]C1CC1 + [H] | 405 |
| ethyl | CCC(C)CCC1CC1 | CCC(C)C[CH]C1CC1 + [H] | 403 |
| acetyl | CC(=O)C(C)CCC1CC1 | CC(=O)C(C)C[CH]C1CC1 + [H] | 403 |
| hydroxymethyl | CC(CO)CCC1CC1 | CC(CO)C[CH]C1CC1 + [H] | 401 |
| methoxycarbonyl | COC(=O)C(C)CCC1CC1 | COC(=O)C(C)C[CH]C1CC1 + [H] | 404 |
| acetoxy | CC(=O)OC(C)CCC1CC1 | CC(=O)OC(C)C[CH]C1CC1 + [H] | 407 |
| azidocarbonyl | CC(CCC1CC1)C(=O)N=[N+]=[N-] | CC(C[CH]C1CC1)C(=O)N=[N+]=[N-] + [H] | 402 |
| carboxy | CC(CCC1CC1)C(=O)O | CC(C[CH]C1CC1)C(=O)O + [H] | 404 |
| ethynyl | C#CC(C)CCC1CC1 | C#CC(C)C[CH]C1CC1 + [H] | 407 |
| isopropyl | CC(C)C(C)CCC1CC1 | CC(C)C(C)C[CH]C1CC1 + [H] | 402 |
| methyl | CC(C)CCC1CC1 | CC(C)C[CH]C1CC1 + [H] | 403 |
| fluoro | CC(F)CCC1CC1 | CC(F)C[CH]C1CC1 + [H] | 408 |
| formyl | CC(C=O)CCC1CC1 | CC(C=O)C[CH]C1CC1 + [H] | 404 |
| bromo | CC(Br)CCC1CC1 | CC(Br)C[CH]C1CC1 + [H] | 404 |
| aminomethyl | CC(CN)CCC1CC1 | CC(CN)C[CH]C1CC1 + [H] | 404 |
| phenyl | CC(CCC1CC1)c1ccccc1 | CC(C[CH]C1CC1)c1ccccc1 + [H] | 408 |
| cyclopropyl | CC(CCC1CC1)C1CC1 | CC(C[CH]C1CC1)C1CC1 + [H] | 404 |
| cyano | CC(C#N)CCC1CC1 | CC(C#N)C[CH]C1CC1 + [H] | 406 |
| hydroxy | CC(O)CCC1CC1 | CC(O)C[CH]C1CC1 + [H] | 406 |
| nitro | CC(CCC1CC1)[N+](=O)[O-] | CC(C[CH]C1CC1)[N+](=O)[O-] + [H] | 406 |
| acetamido | CC(=O)NC(C)CCC1CC1 | CC(=O)NC(C)C[CH]C1CC1 + [H] | 401 |
| phosphonooxy | CC(CCC1CC1)OP(=O)(O)O | CC(C[CH]C1CC1)OP(=O)(O)O + [H] | 403 |
| amino | CC(N)CCC1CC1 | CC(N)C[CH]C1CC1 + [H] | 405 |
| tert-butyl | CC(CCC1CC1)C(C)(C)C | CC(C[CH]C1CC1)C(C)(C)C + [H] | 403 |